Heats of reaction, computed (gas phase, 298.15 K, ±0.5 to 1 kcal/mol):

reaction: ΔH (kcal/mol)
- CC(C)(CS)[N+](=O)[O-] + chlorine, ClCl → CC(C)(C(S)Cl)[N+](=O)[O-] + hydrogen chloride, Cl: -25.1
- CC(C)(CS)[N+](=O)[O-] + chlorine, ClCl → CC(CS)(CCl)[N+](=O)[O-] + hydrogen chloride, Cl: -26.5
- CC(C)(CS)[N+](=O)[O-] + 3 hydrogen, [H][H] → CC(C)(N)CS + 2 water, O: -103.6
- CC(C)(CS)[N+](=O)[O-] + methane, C → CC(C)(C)[N+](=O)[O-] + methanethiol, CS: 3.2
- N#Cc1cnoc1 + methane, C → hydrogen cyanide, C#N + Cc1cnoc1: 6.1
- N#Cc1cnoc1 + nitric acid, O[N+](=O)[O-] → N#Cc1cnoc1[N+](=O)[O-] + water, O: -15.7
- N#Cc1cnoc1 + nitric acid, O[N+](=O)[O-] → N#Cc1conc1[N+](=O)[O-] + water, O: -16.2
- N#Cc1cnoc1 + chlorine, ClCl → N#Cc1cnoc1Cl + hydrogen chloride, Cl: -24.9
- Cc1ccc(CC(Br)c2ccc(Cl)cc2)cc1 + chlorine, ClCl → Cc1ccc(CC(Br)c2ccc(Cl)cc2Cl)cc1 + hydrogen chloride, Cl: -28.3
- Cc1ccc(CC(Br)c2ccc(Cl)cc2)cc1 + methane, C → CC(Br)c1ccc(Cl)cc1 + Cc1ccc(C)cc1: 4.3
- Cc1ccc(CC(Br)c2ccc(Cl)cc2)cc1 → Cc1ccc(C=Cc2ccc(Cl)cc2)cc1 + hydrogen bromide, Br: 12.5
- Cc1ccc(CC(Br)c2ccc(Cl)cc2)cc1 + nitric acid, O[N+](=O)[O-] → Cc1ccc(CC(Br)c2ccc(Cl)cc2)cc1[N+](=O)[O-] + water, O: -28.6
- C=Cc1ccc2ccc(S(C)(=O)=O)cc2n1 + water, O → CS(=O)(=O)c1ccc2ccc(CCO)nc2c1: -9.5
- C=Cc1ccc2ccc(S(C)(=O)=O)cc2n1 + hydrogen chloride, Cl → CC(Cl)c1ccc2ccc(S(C)(=O)=O)cc2n1: -14.3
- C=Cc1ccc2ccc(S(C)(=O)=O)cc2n1 + hydrogen, [H][H] → CCc1ccc2ccc(S(C)(=O)=O)cc2n1: -28.7
- C=Cc1ccc2ccc(S(C)(=O)=O)cc2n1 + methane, C → ethylene, C=C + Cc1ccc2ccc(S(C)(=O)=O)cc2n1: 6.2